## Reaction energies (calculated, gas phase, 298.15 K, from a machine-learned potential, ±3 kJ/mol)

reaction: ΔH (kJ/mol)
C=Cc1noc(C)n1 → C#Cc1noc(C)n1 + hydrogen ([H][H]): 197.2
C#Cc1noc(CCl)n1 + hydrogen chloride (Cl) → C#Cc1noc(C)n1 + chlorine (ClCl): 91.5
ethane (CC) + O=Cc1cc(Cc2ccccc2)ccn1 → CC(=O)c1cc(Cc2ccccc2)ccn1 + methane (C): -41.4
CN=C(C)c1cc(Cc2ccccc2)ccn1 + water (O) → CC(=O)c1cc(Cc2ccccc2)ccn1 + methylamine (CN): 4.6
CC(Oc1ccccc1)C(N)=O → CC(C#N)Oc1ccccc1 + water (O): 94.7
N#CC(CCl)Oc1ccccc1 + hydrogen chloride (Cl) → CC(C#N)Oc1ccccc1 + chlorine (ClCl): 104.2